Reaction enthalpies from bond strengths, calculated (gas phase, 298.15 K, bond dissociation enthalpies in kJ/mol, from a machine-learned potential, ±2 kJ/mol)

CC(=O)c1cccs1 (2-acetylthiophene) + BrBr (bromine) -> CC(=O)Br + Brc1cccs1 (2-bromothiophene); broken C-C in CC(=O)c1cccs1 (2-acetylthiophene) 435.7, Br-Br in BrBr (bromine) 192.5; formed C-Br in CC(=O)Br 290.0, C-Br in Brc1cccs1 (2-bromothiophene) 350.0; ΔH 628.2 - 640.0 = -11.8 kJ/mol